Bond lengths and angles of COC(=O)CC(=O)NCC=O, computed (isolated molecules, atoms numbered as in the SMILES, hydrogens last)

bond: length (Å)
C1-O2: 1.435
O2-C3: 1.336
C3=O4: 1.208
C3-C5: 1.505
C5-C6: 1.523
C6=O7: 1.220
C6-N8: 1.346
N8-C9: 1.433
C9-C10: 1.500
C10=O11: 1.206

angle: value (degrees)
C1-O2-C3: 114.5
O2-C3-O4: 123.3
O2-C3-C5: 111.2
O4-C3-C5: 125.5
C3-C5-C6: 117.2
C5-C6-O7: 119.8
C5-C6-N8: 117.3
O7-C6-N8: 122.9
C6-N8-C9: 119.8
N8-C9-C10: 110.7
C9-C10-O11: 123.7